Tautomers (computed, gas phase, 298.15 K, from a machine-learned potential, ±0.4 kcal/mol)

| tautomer A | tautomer B | ΔH (A to B) (kcal/mol) | ΔG (A to B) (kcal/mol) | B at equilibrium (%) |
| --- | --- | --- | --- | --- |
| ON=CC1CCSCC1 | O=NCC1CCSCC1 | 15.4 | 15.2 | <1 |
| CC(=O)CC(=O)CBr | CC(=O)C=C(O)CBr | -2.9 | -2.1 | 97 |
| CC(=O)CC(=O)CBr | CC(O)=CC(O)=CBr | 10.6 | 11.7 | <1 |
| CC(=O)CC(=O)CBr | CC(O)=CC(=O)CBr | -3.4 | -2.4 | 98 |
| CC(=O)CC(=O)CBr | C=C(O)CC(O)=CBr | 18.6 | 19.8 | <1 |